Computed enthalpies of isomers of C6H9BO5 (gas phase, 298.15 K, ±0.01 eV):

| isomer | ΔH relative to the lowest isomer listed (eV) |
| --- | --- |
| CC(=O)[C@@H]1C(=O)OC[C@@H]1B(O)O | 0.121 |
| CC(=O)[C@@H]1C(=O)OC[C@H]1B(O)O | 0.000 |